# Effects of one substituent, calculated (gas phase, 298.15 K, ±0.6 kcal/mol)

## Bond dissociation enthalpy

{"substituent": "vinyl", "molecule": "C=CCCC(C)ON=O", "product": "[CH2]C=C + [CH2]C(C)ON=O", "bond_dissociation_enthalpy_kcal_per_mol": 76.5}
{"substituent": "ethyl", "molecule": "CCCCC(C)ON=O", "product": "[CH2]CC + [CH2]C(C)ON=O", "bond_dissociation_enthalpy_kcal_per_mol": 90.4}
{"substituent": "hydroxymethyl", "molecule": "CC(CCCO)ON=O", "product": "[CH2]C(C)ON=O + [CH2]CO", "bond_dissociation_enthalpy_kcal_per_mol": 91.0}
{"substituent": "aminomethyl", "molecule": "CC(CCCN)ON=O", "product": "[CH2]C(C)ON=O + [CH2]CN", "bond_dissociation_enthalpy_kcal_per_mol": 91.0}
{"substituent": "H", "molecule": "CCC(C)ON=O", "product": "[CH3] + [CH2]C(C)ON=O", "bond_dissociation_enthalpy_kcal_per_mol": 91.0}

## Deprotonation enthalpy

{"substituent": "nitro", "molecule": "O=[N+]([O-])CC(O)Cc1ccccc1", "product": "O=[N+]([O-])[CH-]C(O)Cc1ccccc1", "deprotonation_enthalpy_kcal_per_mol": 343.9}
{"substituent": "formyl", "molecule": "O=CCC(O)Cc1ccccc1", "product": "O=C[CH-]C(O)Cc1ccccc1", "deprotonation_enthalpy_kcal_per_mol": 351.8}
{"substituent": "acetyl", "molecule": "CC(=O)CC(O)Cc1ccccc1", "product": "CC(=O)[CH-]C(O)Cc1ccccc1", "deprotonation_enthalpy_kcal_per_mol": 354.5}
{"substituent": "methylsulfonyl", "molecule": "CS(=O)(=O)CC(O)Cc1ccccc1", "product": "CS(=O)(=O)[CH-]C(O)Cc1ccccc1", "deprotonation_enthalpy_kcal_per_mol": 359.9}
{"substituent": "methoxycarbonyl", "molecule": "COC(=O)CC(O)Cc1ccccc1", "product": "COC(=O)[CH-]C(O)Cc1ccccc1", "deprotonation_enthalpy_kcal_per_mol": 362.3}

## Hydration of the carbonyl group with O

{"substituent": "methoxycarbonyl", "molecule": "COC(=O)C(O)C(=O)Cc1ccc(Cl)cc1", "product": "COC(=O)C(O)C(O)(O)Cc1ccc(Cl)cc1", "reaction_enthalpy_kcal_per_mol": -8.5}
{"substituent": "bromo", "molecule": "O=C(Cc1ccc(Cl)cc1)C(O)Br", "product": "OC(Br)C(O)(O)Cc1ccc(Cl)cc1", "reaction_enthalpy_kcal_per_mol": -8.0}
{"substituent": "cyanomethyl", "molecule": "N#CCC(O)C(=O)Cc1ccc(Cl)cc1", "product": "N#CCC(O)C(O)(O)Cc1ccc(Cl)cc1", "reaction_enthalpy_kcal_per_mol": -6.7}
{"substituent": "isopropenyl", "molecule": "C=C(C)C(O)C(=O)Cc1ccc(Cl)cc1", "product": "C=C(C)C(O)C(O)(O)Cc1ccc(Cl)cc1", "reaction_enthalpy_kcal_per_mol": -6.2}
{"substituent": "silyl", "molecule": "O=C(Cc1ccc(Cl)cc1)C(O)[SiH3]", "product": "OC([SiH3])C(O)(O)Cc1ccc(Cl)cc1", "reaction_enthalpy_kcal_per_mol": -5.4}